**Conformers (calculated, gas phase, atoms numbered as in the SMILES, hydrogens last, machine-learned potential, ±0.4 kJ/mol)**

**CS[C@@H]1CCC[C@@H]1CN**

{"conformer": "1", "shape": "C1-S2-C3-C4 -74°; C6-C7-C8-N9 -177°; C7-C8-N9-H23 -169°", "energy_above_the_lowest_kj_per_mol": 0.0}
{"conformer": "2", "shape": "C1-S2-C3-C4 -152°; C6-C7-C8-N9 174°; C7-C8-N9-H23 -178°", "energy_above_the_lowest_kj_per_mol": 4.1}
{"conformer": "3", "shape": "C1-S2-C3-C4 -173°; C6-C7-C8-N9 165°; C7-C8-N9-H23 -164°", "energy_above_the_lowest_kj_per_mol": 4.1}
{"conformer": "4", "shape": "C1-S2-C3-C4 -71°; C6-C7-C8-N9 67°; C7-C8-N9-H23 176°", "energy_above_the_lowest_kj_per_mol": 5.4}
{"conformer": "5", "shape": "C1-S2-C3-C4 58°; C6-C7-C8-N9 177°; C7-C8-N9-H23 78°", "energy_above_the_lowest_kj_per_mol": 8.0}

**CS[C@@H]1CCC[C@@H]1CO**

{"conformer": "1", "shape": "C1-S2-C3-C4 -172°; C6-C7-C8-O9 170°; C7-C8-O9-H23 69°", "energy_above_the_lowest_kj_per_mol": 0.0}
{"conformer": "2", "shape": "C1-S2-C3-C4 -71°; C6-C7-C8-O9 -176°; C7-C8-O9-H23 74°", "energy_above_the_lowest_kj_per_mol": 0.5}
{"conformer": "3", "shape": "C1-S2-C3-C4 -68°; C6-C7-C8-O9 -179°; C7-C8-O9-H23 74°", "energy_above_the_lowest_kj_per_mol": 2.5}
{"conformer": "4", "shape": "C1-S2-C3-C4 -79°; C6-C7-C8-O9 -49°; C7-C8-O9-H23 -69°", "energy_above_the_lowest_kj_per_mol": 6.1}
{"conformer": "5", "shape": "C1-S2-C3-C4 58°; C6-C7-C8-O9 -180°; C7-C8-O9-H23 75°", "energy_above_the_lowest_kj_per_mol": 6.6}

**CS[C@@H]1CCC[C@H]1CO**

{"conformer": "1", "shape": "C1-S2-C3-C4 69°; C6-C7-C8-O9 -171°; C7-C8-O9-H23 -57°", "energy_above_the_lowest_kj_per_mol": 0.0}
{"conformer": "2", "shape": "C1-S2-C3-C4 -69°; C6-C7-C8-O9 -171°; C7-C8-O9-H23 -56°", "energy_above_the_lowest_kj_per_mol": 2.6}
{"conformer": "3", "shape": "C1-S2-C3-C4 55°; C6-C7-C8-O9 56°; C7-C8-O9-H23 177°", "energy_above_the_lowest_kj_per_mol": 6.5}
{"conformer": "4", "shape": "C1-S2-C3-C4 -67°; C6-C7-C8-O9 58°; C7-C8-O9-H23 172°", "energy_above_the_lowest_kj_per_mol": 7.3}

**CS[C@@H]1CCC[C@@H]1F**

{"conformer": "1", "shape": "C1-S2-C3-C4 52°", "energy_above_the_lowest_kj_per_mol": 0.0}
{"conformer": "2", "shape": "C1-S2-C3-C4 53°", "energy_above_the_lowest_kj_per_mol": 0.2}
{"conformer": "3", "shape": "C1-S2-C3-C4 -176°", "energy_above_the_lowest_kj_per_mol": 1.1}
{"conformer": "4", "shape": "C1-S2-C3-C4 -77°", "energy_above_the_lowest_kj_per_mol": 1.6}
{"conformer": "5", "shape": "C1-S2-C3-C4 -72°", "energy_above_the_lowest_kj_per_mol": 7.4}